Gate cut from copper, Cu34, computed

Root-mean-square spreads of the atoms along three axes (Å): as cut 6.1 × 2.3 × 0.9, relaxed 2.8 × 1.8 × 1.6

Energy released: 17.6 eV, error not measured

Heart cut from silicon carbide, C15H34Si14, heated, 1.5 ps at each temperature

| temperature (K) | bonds left from before heating | pieces | outcome |
| --- | --- | --- | --- |
| 300 | 100% | 1 | holds its shape |
| 700 | 100% | 1 | holds its shape |
| 1100 | 100% | 1 | holds its shape |
| 1600 | 100% | 1 | holds its shape |
| 2200 | 100% | 1 | bends but holds |

Heart cut from silicon, H42Si42, heated, 1.5 ps at each temperature

| temperature (K) | bonds left from before heating | pieces | outcome |
| --- | --- | --- | --- |
| 300 | 100% | 1 | holds its shape |
| 700 | 100% | 1 | holds its shape |
| 1100 | 100% | 1 | holds its shape |
| 1600 | 100% | 1 | holds its shape |
| 2200 | 98% | 1 | holds its shape |

Horse cut from gold, Au64

Root-mean-square spreads of the atoms along three axes (Å): as cut 7.4 × 3.6 × 1.9, relaxed 5.5 × 2.5 × 2.1

Energy released: 30.7 eV, error not measured